Tautomers, computed (isolated molecules, 298.15 K, ±0.4 kcal/mol)

tautomer A	tautomer B	ΔH (A to B) (kcal/mol)	ΔG (A to B) (kcal/mol)
O=C(CS)OCS	OC(C=S)OCS	26.5	26.7
O=C(CS)OCS	OC(=CS)OCS	21.0	21.3
O=C(CS)OC[N+](=O)[O-]	O=C(CS)OC=[N+]([O-])O	17.0	16.6
O=C(CS)OC[N+](=O)[O-]	O=[N+]([O-])COC(O)C=S	24.4	25.0
O=C(CS)OC[N+](=O)[O-]	[O-][N+](O)=COC(O)=CS	36.0	36.3
O=C(CS)OC[N+](=O)[O-]	[O-][N+](O)=COC(O)C=S	37.8	38.9
O=C(C[N+](=O)[O-])OCBr	O=[N+]([O-])C=C(O)OCBr	10.0	11.2
O=C(C[N+](=O)[O-])OCBr	[O-][N+](O)=C=C(O)OCBr	58.0	58.2
O=C(C[N+](=O)[O-])OCBr	O=C(C=[N+]([O-])O)OCBr	5.0	6.2
O=C(C[N+](=O)[O-])OCC1CC1	O=[N+]([O-])C=C(O)OCC1CC1	10.0	11.2
O=C(C[N+](=O)[O-])OCC1CC1	O=C(C=[N+]([O-])O)OCC1CC1	5.4	6.4
O=C(C[N+](=O)[O-])OCC1CC1	[O-][N+](O)=C=C(O)OCC1CC1	57.9	57.7
O=C(C[N+](=O)[O-])OCCO	[O-][N+](O)=C=C(O)OCCO	60.4	59.4
O=C(C[N+](=O)[O-])OCCO	O=[N+]([O-])C=C(O)OCCO	10.8	11.3
O=C(C[N+](=O)[O-])OCCO	O=C(C=[N+]([O-])O)OCCO	6.1	6.6
O=C(C[N+](=O)[O-])OCCc1ccccc1	[O-][N+](O)=C=C(O)OCCc1ccccc1	58.6	58.6
O=C(C[N+](=O)[O-])OCCc1ccccc1	O=C(C=[N+]([O-])O)OCCc1ccccc1	11.5	11.5
O=C(C[N+](=O)[O-])OCCc1ccccc1	O=[N+]([O-])C=C(O)OCCc1ccccc1	10.5	11.6
O=C(C[N+](=O)[O-])OCCl	[O-][N+](O)=C=C(O)OCCl	58.0	57.7
O=C(C[N+](=O)[O-])OCCl	O=C(C=[N+]([O-])O)OCCl	5.1	6.2
O=C(C[N+](=O)[O-])OCCl	O=[N+]([O-])C=C(O)OCCl	10.0	11.2
O=C(C[N+](=O)[O-])OCF	O=[N+]([O-])C=C(O)OCF	9.8	11.1
O=C(C[N+](=O)[O-])OCF	O=C(C=[N+]([O-])O)OCF	10.5	10.7
O=C(C[N+](=O)[O-])OCF	[O-][N+](O)=C=C(O)OCF	57.7	57.9